# Conformers, calculated (gas phase, atoms numbered as in the SMILES, hydrogens last, machine-learned potential, ±0.4 kJ/mol)

## NCSSCCC(=O)O

conformer: shape | energy above the lowest (kJ/mol)
1: H10-N1-C2-S3 -57°; N1-C2-S3-S4 -57°; C2-S3-S4-C5 -82°; S3-S4-C5-C6 -46°; S4-C5-C6-C7 89° | 0.00
2: H10-N1-C2-S3 62°; N1-C2-S3-S4 -57°; C2-S3-S4-C5 -98°; S3-S4-C5-C6 62°; S4-C5-C6-C7 64° | 0.23
3: H10-N1-C2-S3 60°; N1-C2-S3-S4 -179°; C2-S3-S4-C5 -88°; S3-S4-C5-C6 -69°; S4-C5-C6-C7 -69° | 7.31
4: H10-N1-C2-S3 -58°; N1-C2-S3-S4 -63°; C2-S3-S4-C5 94°; S3-S4-C5-C6 -164°; S4-C5-C6-C7 65° | 7.53
5: H10-N1-C2-S3 -64°; N1-C2-S3-S4 59°; C2-S3-S4-C5 -98°; S3-S4-C5-C6 -66°; S4-C5-C6-C7 -60° | 7.75

## NCSSCCl

1: H7-N1-C2-S3 65°; N1-C2-S3-S4 -57°; C2-S3-S4-C5 -91°; S3-S4-C5-Cl6 75° | 0.00
2: H7-N1-C2-S3 -57°; N1-C2-S3-S4 -81°; C2-S3-S4-C5 95°; S3-S4-C5-Cl6 -88° | 1.85
3: H7-N1-C2-S3 -58°; N1-C2-S3-S4 169°; C2-S3-S4-C5 91°; S3-S4-C5-Cl6 -73° | 5.30
4: H7-N1-C2-S3 -62°; N1-C2-S3-S4 60°; C2-S3-S4-C5 87°; S3-S4-C5-Cl6 71° | 6.31
5: H7-N1-C2-S3 61°; N1-C2-S3-S4 -59°; C2-S3-S4-C5 -88°; S3-S4-C5-Cl6 178° | 7.73

## NCSSCN

1: H7-N1-C2-S3 -56°; N1-C2-S3-S4 -59°; C2-S3-S4-C5 -97°; S3-S4-C5-N6 59°; S4-C5-N6-H13 56° | 0.00
2: H7-N1-C2-S3 -55°; N1-C2-S3-S4 84°; C2-S3-S4-C5 -85°; S3-S4-C5-N6 78°; S4-C5-N6-H13 -177°; hydrogen bond N1-H···N6 2.18 Å | 2.95
3: H7-N1-C2-S3 61°; N1-C2-S3-S4 179°; C2-S3-S4-C5 88°; S3-S4-C5-N6 60°; S4-C5-N6-H13 57° | 3.90
4: H7-N1-C2-S3 56°; N1-C2-S3-S4 59°; C2-S3-S4-C5 -97°; S3-S4-C5-N6 -176°; S4-C5-N6-H13 60° | 5.79
5: H7-N1-C2-S3 -70°; N1-C2-S3-S4 -70°; C2-S3-S4-C5 86°; S3-S4-C5-N6 58°; S4-C5-N6-H13 56° | 7.24

## NCSSCO

1: H7-N1-C2-S3 -62°; N1-C2-S3-S4 -84°; C2-S3-S4-C5 83°; S3-S4-C5-O6 -79°; S4-C5-O6-H13 -62°; hydrogen bond N1-H···O6 2.15 Å | 0.00
2: H7-N1-C2-S3 -56°; N1-C2-S3-S4 -62°; C2-S3-S4-C5 -96°; S3-S4-C5-O6 54°; S4-C5-O6-H13 -69° | 2.80
3: H7-N1-C2-S3 -63°; N1-C2-S3-S4 58°; C2-S3-S4-C5 -97°; S3-S4-C5-O6 -62°; S4-C5-O6-H13 60° | 5.56
4: H7-N1-C2-S3 -60°; N1-C2-S3-S4 -78°; C2-S3-S4-C5 90°; S3-S4-C5-O6 -80°; S4-C5-O6-H13 180°; hydrogen bond N1-H···O6 2.16 Å | 8.43
5: H7-N1-C2-S3 -64°; N1-C2-S3-S4 58°; C2-S3-S4-C5 85°; S3-S4-C5-O6 -72°; S4-C5-O6-H13 169° | 10.19